Heats of reaction (calculated, isolated molecules, 298.15 K, ±2 kJ/mol)

reaction: type, reaction enthalpy (kJ/mol)
O=CC=CC=CC(=O)O + C#N = N#CC(O)C=CC=CC(=O)O: addition of hydrogen cyanide to the carbonyl group, -40
O=CC=CC=CC(=O)O + BrBr = O=CC=CC(Br)C(Br)C(=O)O: addition of bromine to the C=C bond, -74
C=CC1CC1CF + C = C=CC1CC1C + CF: exchange of groups with methane, 25
C=CC1CC1CF + [H][H] = CCC1CC1CF: hydrogenation of the C=C bond, -127